Computed interaction energies of C/C=C/[SiH3] and CC, Si···C (isolated molecules, molecules kept rigid in the shapes that they have in contact, zero with the same shapes far apart, machine-learned potential, ±0.4 kJ/mol)

| distance (Å) | energy (kJ/mol) |
| --- | --- |
| 3.65 | -4.3 |
| 3.85 | -7.2 |
| 4.05 | -7.9 |
| 4.25 | -7.6 |
| 4.45 | -6.7 |
| 4.75 | -5.3 |
| 5.05 | -4.0 |
| 5.55 | -2.4 |
| 6.05 | -1.4 |
| 7.05 | -0.6 |
| 8.05 | -0.3 |
| 10.05 | -0.1 |